Geometry and vibrations, calculated (isolated molecules, Å, at the energy minimum):

COP(=O)(OC)OCOC(C)=O, C5H11O6P

Frequencies (harmonic, cm-1): 19, 41, 61, 72, 95, 99, 111, 124, 139, 174, 194, 238, 314, 320, 378, 406, 454, 488, 526, 566, 612, 699, 754, 850, 859, 882, 1007, 1059, 1074, 1101, 1114, 1131, 1181, 1192, 1195, 1219, 1220, 1268, 1341, 1343, 1409, 1463, 1480, 1486, 1486, 1488, 1506, 1510, 1511, 1518, 1521, 1816, 3057, 3058, 3065, 3112, 3141, 3141, 3144, 3170, 3172, 3184, 3187
Zero-point energy: 112.3 kcal/mol
Entropy at 298.15 K (vibrations below 60 cm^-1 counted as 60): 511.7 J/(mol K)
Rotational constants (GHz): 1.512, 0.546, 0.507

23
COP(=O)(OC)OCOC(C)=O C5H11O6P
H -0.1190 1.8456 -2.8529
O -0.4222 -0.1169 0.9455
C 0.7277 -1.5628 -1.4171
H 0.9233 -2.5554 -1.0200
P 1.1556 -0.3470 0.8466
H -1.1183 3.2216 -2.4180
H -1.9847 1.1194 1.1511
H 1.7243 -1.2694 3.3966
O 1.9420 0.7070 1.4610
H 1.3974 -2.9895 3.0740
O 1.4616 -0.5818 -0.6682
H -0.3384 -1.3477 -1.3763
O -2.3931 0.6451 -1.1772
H 0.0531 -1.8251 3.1066
O -0.6995 1.8389 -0.2897
H 1.0862 -1.4931 -2.4379
O 1.2827 -1.7965 1.4378
H -1.8281 1.8805 -3.3588
C -1.1281 2.1457 -2.5752
C -0.9223 1.2011 0.9508
C 1.1000 -1.9718 2.8496
H -0.3896 1.8030 1.6794
C -1.5106 1.4489 -1.3078

COP(=O)(OC)OCOc1ccccc1, C9H13O5P

Frequencies (harmonic, cm-1): 18, 23, 51, 68, 74, 80, 115, 118, 163, 171, 220, 242, 291, 320, 354, 416, 420, 463, 499, 513, 532, 549, 614, 646, 704, 768, 773, 796, 840, 879, 885, 911, 982, 1000, 1016, 1034, 1046, 1095, 1103, 1111, 1133, 1171, 1182, 1192, 1194, 1197, 1220, 1223, 1266, 1312, 1319, 1352, 1361, 1456, 1485, 1487, 1493, 1509, 1511, 1515, 1518, 1520, 1536, 1640, 1652, 3057, 3058, 3085, 3141, 3145, 3169, 3170, 3173, 3186, 3193, 3206, 3213, 3224
Zero-point energy: 139.2 kcal/mol
Entropy at 298.15 K (vibrations below 60 cm^-1 counted as 60): 534.4 J/(mol K)
Rotational constants (GHz): 1.275, 0.285, 0.284

28
COP(=O)(OC)OCOc1ccccc1 C9H13O5P
C -0.4019 -2.5319 -3.2858
C -1.5608 -0.5544 -2.5365
H -2.1830 0.3882 1.6032
H 0.4854 2.9131 -0.1727
C -0.0538 -2.8146 -1.9728
C 1.1273 2.0597 -0.3756
O 1.2586 0.6804 3.1585
P 0.3983 1.1251 1.9301
O -0.2342 -0.2741 1.5391
H 0.5412 -3.6879 -1.7463
H 2.0482 2.3796 -0.8502
C -0.4481 -1.9782 -0.9297
C -1.5707 -0.3233 1.0596
H -1.4357 -1.1620 -4.5806
H -0.0873 -3.1858 -4.0858
H 2.3903 1.2345 4.7459
C 2.0495 1.6793 3.8183
C -1.2111 -0.8526 -1.2219
H 0.6088 1.3475 -1.0141
O 1.5082 1.4256 0.8553
O -0.5742 2.1939 2.1233
H -0.1397 -2.1948 0.0811
C -1.1561 -1.3942 -3.5627
H 1.4456 2.5599 4.0264
H -2.1522 0.3290 -2.7295
H -1.8963 -1.3508 1.2076
H 2.9006 1.9454 3.1959
O -1.6568 0.0436 -0.2802

COP(=O)(OC)OCS(C)(=O)=O, C4H11O6PS

Frequencies (harmonic, cm-1): 45, 57, 69, 89, 106, 112, 132, 151, 189, 200, 222, 233, 296, 298, 344, 375, 407, 458, 474, 507, 525, 547, 696, 753, 776, 861, 886, 948, 979, 1005, 1103, 1104, 1138, 1190, 1192, 1197, 1220, 1221, 1280, 1326, 1352, 1366, 1385, 1452, 1462, 1465, 1486, 1488, 1511, 1511, 1516, 1517, 3059, 3065, 3068, 3075, 3144, 3153, 3162, 3170, 3177, 3181, 3187
Zero-point energy: 109.6 kcal/mol
Entropy at 298.15 K (vibrations below 60 cm^-1 counted as 60): 509.7 J/(mol K)
Rotational constants (GHz): 1.379, 0.496, 0.455

23
COP(=O)(OC)OCS(C)(=O)=O C4H11O6PS
H 0.6925 -2.1286 -0.6989
O -1.2034 0.8194 2.0079
C 1.4871 -1.9046 -1.4042
H -0.2719 2.6705 2.1033
O -1.2618 -1.0831 0.4789
H 1.4809 1.8020 -1.2891
H 0.1989 1.5096 3.3755
O 2.3256 -0.0091 -2.9728
O 0.9083 -0.6555 1.6889
O 0.0790 0.9837 -0.0718
H -2.9451 -1.5691 -0.5391
O -0.1315 -0.3115 -2.6733
H -3.0548 -0.0403 0.3652
H 2.1141 0.5745 -0.1438
C -0.6225 1.8874 2.7720
H 2.4571 -1.8965 -0.9167
H -2.1083 -0.1249 -1.1559
C 1.2836 0.8561 -0.7903
H 1.4781 -2.6098 -2.2327
C -2.4226 -0.6604 -0.2648
H -1.4113 2.2697 3.4090
S 1.2008 -0.3304 -2.1442
P -0.2730 -0.0488 1.0967

COP(=O)(OC)OC[N+](=O)[O-], C3H8NO6P

Frequencies (harmonic, cm-1): 29, 44, 59, 81, 90, 118, 144, 170, 226, 245, 281, 333, 369, 427, 507, 526, 549, 587, 710, 776, 882, 886, 916, 1098, 1100, 1113, 1192, 1194, 1205, 1222, 1224, 1309, 1316, 1392, 1420, 1484, 1486, 1491, 1508, 1511, 1517, 1518, 1641, 3059, 3073, 3109, 3144, 3169, 3177, 3181, 3193
Zero-point energy: 87.2 kcal/mol
Entropy at 298.15 K (vibrations below 60 cm^-1 counted as 60): 474.8 J/(mol K)
Rotational constants (GHz): 1.884, 0.666, 0.560

19
COP(=O)(OC)OC[N+](=O)[O-] C3H8NO6P
H 2.7471 -0.9492 1.5380
O 1.5871 0.5763 -2.1599
C -0.7664 0.5100 -2.1232
P -0.3652 -0.0814 0.3459
H 2.6035 -0.6143 -0.2080
H -1.2048 1.4176 -1.7173
C -1.7345 -0.7457 2.4186
H 2.1798 0.6462 0.9749
O -0.5966 -0.4863 -1.1822
O -0.2619 1.3582 0.5473
C 2.1868 -0.4216 0.7746
H -2.6853 -1.2123 2.6469
O -1.5804 -0.8236 0.9927
O 0.8441 -0.9416 0.8334
H -1.7408 0.2940 2.7376
N 0.5642 0.9517 -2.6957
H -1.3270 0.1235 -2.9658
H -0.9268 -1.2857 2.9072
O 0.4771 1.6842 -3.6648

COP(=O)(OC)OCc1ccc(F)cc1, C9H12FO4P

Frequencies (harmonic, cm-1): 18, 38, 56, 77, 89, 101, 118, 146, 167, 179, 218, 250, 320, 334, 353, 413, 421, 426, 465, 490, 504, 535, 582, 644, 725, 771, 776, 834, 849, 866, 878, 887, 965, 983, 995, 1035, 1057, 1095, 1117, 1127, 1179, 1191, 1192, 1218, 1221, 1247, 1267, 1280, 1299, 1323, 1348, 1410, 1453, 1483, 1485, 1506, 1509, 1510, 1514, 1518, 1555, 1645, 1659, 3050, 3056, 3085, 3134, 3140, 3145, 3167, 3171, 3184, 3199, 3217, 3217
Zero-point energy: 131.1 kcal/mol
Entropy at 298.15 K (vibrations below 60 cm^-1 counted as 60): 527.5 J/(mol K)
Rotational constants (GHz): 1.321, 0.291, 0.275

27
COP(=O)(OC)OCc1ccc(F)cc1 C9H12FO4P
C 2.4359 -0.8501 -0.1392
C 0.9839 -1.6264 -2.3857
O -1.5277 2.3561 1.8684
H -1.9452 -2.0323 1.3955
H 0.9111 2.0908 -0.8719
H 0.4322 -1.9540 -3.2542
O -1.5349 -0.0517 1.5315
C 1.5600 0.0526 -0.7422
H -3.3913 2.7777 1.0532
C 0.8365 -0.3452 -1.8648
C 1.3529 1.4118 -0.1464
H 2.2856 1.8273 0.2254
O -1.5187 1.4343 -0.5497
H -0.4003 -1.5556 0.6530
H 3.2640 -2.8485 -0.1891
C 1.8584 -2.4952 -1.7598
C -1.4443 -1.2799 0.7965
H -3.0425 3.4378 2.6695
H 0.1322 0.3429 -2.3114
C 2.5914 -2.1356 -0.6418
H 2.9949 -0.5484 0.7368
O 0.4978 1.3407 1.0185
C -2.9369 2.5761 2.0207
H -1.9341 -1.1749 -0.1688
F 2.0031 -3.7355 -2.2530
H -3.4003 1.7054 2.4791
P -1.0637 1.2796 0.8300

CCCOP(OC)OC, C5H13O3P

Frequencies (harmonic, cm-1): 33, 64, 83, 90, 100, 123, 132, 198, 207, 246, 261, 297, 385, 419, 444, 537, 737, 751, 792, 841, 901, 925, 1015, 1077, 1090, 1110, 1126, 1184, 1188, 1188, 1211, 1216, 1287, 1310, 1383, 1413, 1423, 1480, 1481, 1486, 1502, 1505, 1506, 1517, 1519, 1520, 1522, 3026, 3027, 3036, 3041, 3052, 3084, 3098, 3105, 3108, 3114, 3126, 3142, 3149
Zero-point energy: 117.1 kcal/mol
Entropy at 298.15 K (vibrations below 60 cm^-1 counted as 60): 463.6 J/(mol K)
Rotational constants (GHz): 2.106, 0.910, 0.715

22
CCCOP(OC)OC C5H13O3P
H -0.4652 2.6028 -2.4838
H 0.0395 -2.3311 1.3709
H 0.4189 -0.6063 3.1378
O -0.3216 0.0096 -1.5801
H -1.6076 -1.5376 -2.1241
H -2.1527 2.7837 -1.9532
O -0.7594 0.1396 0.9208
H 1.6889 -2.1053 0.7844
H -0.0474 -1.4519 -2.9682
C 1.0491 -2.0515 1.6668
H -0.9223 3.9377 -1.4007
H 1.2242 0.3753 0.3681
H 0.6671 1.4017 1.6988
C -0.5418 -1.3313 -2.0092
H 1.4064 -2.7871 2.3855
H 2.0714 -0.3884 2.5859
O -0.8159 2.1223 -0.4996
H -0.1193 -2.0357 -1.2927
C -1.1080 2.8994 -1.6568
P -1.3802 0.6024 -0.4806
C 1.0630 -0.6503 2.2585
C 0.6129 0.4019 1.2715